**Computed effects of one substituent (isolated molecules, 298.15 K, from a machine-learned potential, ±1.8 kJ/mol)**

**Bond dissociation enthalpy**

| substituent | molecule | product | bond dissociation enthalpy (kJ/mol) |
| --- | --- | --- | --- |
| cyano | N#CCCCCCl | [CH2]CC#N + [CH2]CCl | 379.9 |
| chloromethyl | ClCCCCCCl | [CH2]CCl + [CH2]CCCl | 372.6 |
| fluoro | FCCCCCl | [CH2]CF + [CH2]CCl | 378.3 |
| H | CCCCCl | [CH2]C + [CH2]CCl | 370.7 |
| aminomethyl | NCCCCCCl | [CH2]CCN + [CH2]CCl | 371.5 |
| difluoromethyl | FC(F)CCCCCl | [CH2]CC(F)F + [CH2]CCl | 372.8 |
| phenoxy | ClCCCCOc1ccccc1 | [CH2]CCl + [CH2]COc1ccccc1 | 379.5 |
| isopropyl | CC(C)CCCCCl | [CH2]CC(C)C + [CH2]CCl | 371.9 |
| methylsulfonyl | CS(=O)(=O)CCCCCl | [CH2]CS(C)(=O)=O + [CH2]CCl | 373.2 |
| carbamoyl | NC(=O)CCCCCl | [CH2]CC(N)=O + [CH2]CCl | 376.1 |
| methoxymethyl | COCCCCCCl | [CH2]CCOC + [CH2]CCl | 373.8 |
| 4-chlorophenyl | ClCCCCc1ccc(Cl)cc1 | [CH2]CCl + [CH2]Cc1ccc(Cl)cc1 | 375.6 |

| substituent | molecule | product | bond dissociation enthalpy (kJ/mol) |
| --- | --- | --- | --- |
| fluoro | FC1CNCCO1 | FC1C[N]CCO1 + [H] | 392.9 |
| aminomethyl | NCC1CNCCO1 | NCC1C[N]CCO1 + [H] | 393.5 |
| acetyl | CC(=O)C1CNCCO1 | CC(=O)C1C[N]CCO1 + [H] | 395.9 |
| hydroxy | OC1CNCCO1 | OC1C[N]CCO1 + [H] | 403.2 |
| cyclopropyl | C1COC(C2CC2)CN1 | C1COC(C2CC2)C[N]1 + [H] | 395.4 |
| methylthio | CSC1CNCCO1 | CSC1C[N]CCO1 + [H] | 398.9 |
| methoxycarbonyl | COC(=O)C1CNCCO1 | COC(=O)C1C[N]CCO1 + [H] | 396.3 |
| chloro | ClC1CNCCO1 | ClC1C[N]CCO1 + [H] | 405.7 |
| H | C1COCCN1 | C1COCC[N]1 + [H] | 392.9 |
| methylsulfonyl | CS(=O)(=O)C1CNCCO1 | CS(=O)(=O)C1C[N]CCO1 + [H] | 400.4 |
| mercapto | SC1CNCCO1 | SC1C[N]CCO1 + [H] | 400.7 |
| nitro | O=[N+]([O-])C1CNCCO1 | O=[N+]([O-])C1C[N]CCO1 + [H] | 403.1 |

**Proton affinity**

| substituent | molecule | product | proton affinity (kJ/mol) |
| --- | --- | --- | --- |
| methylsulfonyl | C[Si](C)(C)CC(=O)C(O)S(C)(=O)=O | C[Si](C)(C)CC(=[OH+])C(O)S(C)(=O)=O | 857.6 |
| 4-cyanophenyl | C[Si](C)(C)CC(=O)C(O)c1ccc(C#N)cc1 | C[Si](C)(C)CC(=[OH+])C(O)c1ccc(C#N)cc1 | 868.0 |
| 4-methoxyphenyl | COc1ccc(C(O)C(=O)C[Si](C)(C)C)cc1 | COc1ccc(C(O)C(=[OH+])C[Si](C)(C)C)cc1 | 907.0 |
| H | C[Si](C)(C)CC(=O)CO | C[Si](C)(C)CC(=[OH+])CO | 879.1 |
| 4-fluorophenyl | C[Si](C)(C)CC(=O)C(O)c1ccc(F)cc1 | C[Si](C)(C)CC(=[OH+])C(O)c1ccc(F)cc1 | 890.3 |
| carboxy | C[Si](C)(C)CC(=O)C(O)C(=O)O | C[Si](C)(C)CC(=[OH+])C(O)C(=O)O | 866.4 |